# Calculated isomers (isolated molecules, 298.15 K, ±0.9 kJ/mol)

## C5H8N2O4

isomer,relative enthalpy (kJ/mol)
CC(=O)NC/C(=N/O)C(=O)O,10
CC(=O)NC/C(=N\O)C(=O)O,0

## C15H16N2O3S

isomer,relative enthalpy (kJ/mol)
O[C@@H](c1nccc2sccc12)[C@@]12N[C@H]3CCO[C@@H]3[C@H]1CO2,237
O[C@@H](c1nccc2sccc12)[C@@]12N[C@@H]3CCO[C@@H]3[C@@H]1CO2,9
O[C@@H](c1nccc2sccc12)[C@]12N[C@@H]3CCO[C@@H]3[C@H]1CO2,0

## C8H18BNO2

isomer,relative enthalpy (kJ/mol)
CN(C)[C@@]1(C)CCC[C@@H]1B(O)O,5
CN(C)[C@@]1(C)CCC[C@H]1B(O)O,0

## C10H15N

isomer,relative enthalpy (kJ/mol)
C=C[C@H]1CC[C@@H](CC#N)CC1,7
C=C[C@H]1CC[C@H](CC#N)CC1,0